Conformers, computed (isolated molecules, atoms numbered as in the SMILES, hydrogens last, ±0.004 eV)

C=C[C@H](CCO)C[C@H](N)C=C

conformer	shape	energy above the lowest (eV)
1	C1-C2-C3-C4 -111°; C2-C3-C4-C5 66°; C3-C4-C5-O6 60°; C4-C5-O6-H20 64°; C2-C3-C7-C8 -57°	0.000
2	C1-C2-C3-C4 -114°; C2-C3-C4-C5 62°; C3-C4-C5-O6 61°; C4-C5-O6-H20 -179°; C2-C3-C7-C8 -59°	0.008
3	C1-C2-C3-C4 -113°; C2-C3-C4-C5 177°; C3-C4-C5-O6 -56°; C4-C5-O6-H20 71°; C2-C3-C7-C8 -60°	0.025
4	C1-C2-C3-C4 -115°; C2-C3-C4-C5 66°; C3-C4-C5-O6 64°; C4-C5-O6-H20 -177°; C2-C3-C7-C8 -178°	0.057
5	C1-C2-C3-C4 -114°; C2-C3-C4-C5 176°; C3-C4-C5-O6 -172°; C4-C5-O6-H20 -177°; C2-C3-C7-C8 -53°	0.057

C=C[C@H](CCO)C[C@@H](N)C=C

conformer	shape	energy above the lowest (eV)
1	C1-C2-C3-C4 -120°; C2-C3-C4-C5 -25°; C3-C4-C5-O6 -58°; C4-C5-O6-H20 -34°; C2-C3-C7-C8 61°; hydrogen bond O6-H···N9 1.86 Å	0.000
2	C1-C2-C3-C4 -115°; C2-C3-C4-C5 171°; C3-C4-C5-O6 -173°; C4-C5-O6-H20 -63°; C2-C3-C7-C8 -62°	0.007
3	C1-C2-C3-C4 -115°; C2-C3-C4-C5 65°; C3-C4-C5-O6 63°; C4-C5-O6-H20 -176°; C2-C3-C7-C8 -62°	0.012
4	C1-C2-C3-C4 -115°; C2-C3-C4-C5 63°; C3-C4-C5-O6 173°; C4-C5-O6-H20 64°; C2-C3-C7-C8 -68°	0.026
5	C1-C2-C3-C4 11°; C2-C3-C4-C5 175°; C3-C4-C5-O6 -55°; C4-C5-O6-H20 -175°; C2-C3-C7-C8 -55°	0.032

C=C[C@H](CN)C[C@H](N)C=C

conformer	shape	energy above the lowest (eV)
1	C1-C2-C3-C4 -122°; C2-C3-C4-N5 173°; C3-C4-N5-H17 -69°; C2-C3-C6-C7 -70°; C3-C6-C7-N8 -62°	0.000
2	C1-C2-C3-C4 -110°; C2-C3-C4-N5 63°; C3-C4-N5-H17 -54°; C2-C3-C6-C7 -57°; C3-C6-C7-N8 -58°	0.004
3	C1-C2-C3-C4 -113°; C2-C3-C4-N5 61°; C3-C4-N5-H17 -51°; C2-C3-C6-C7 -176°; C3-C6-C7-N8 176°	0.011
4	C1-C2-C3-C4 -119°; C2-C3-C4-N5 173°; C3-C4-N5-H17 62°; C2-C3-C6-C7 -66°; C3-C6-C7-N8 -62°	0.022
5	C1-C2-C3-C4 123°; C2-C3-C4-N5 -70°; C3-C4-N5-H17 52°; C2-C3-C6-C7 178°; C3-C6-C7-N8 -95°; hydrogen bond N8-H···N5 2.22 Å	0.048

C=C[C@H](N)C[C@@H](C=C)N(C)C

conformer	shape	energy above the lowest (eV)
1	C1-C2-C3-N4 -124°; C2-C3-N4-H16 61°; C2-C3-C5-C6 -166°; C3-C5-C6-C7 172°; C5-C6-C7-C8 -125°; hydrogen bond N4-H···N9 2.19 Å	0.000
2	C1-C2-C3-N4 -118°; C2-C3-N4-H16 -62°; C2-C3-C5-C6 -174°; C3-C5-C6-C7 69°; C5-C6-C7-C8 -121°	0.045
3	C1-C2-C3-N4 -124°; C2-C3-N4-H16 61°; C2-C3-C5-C6 -165°; C3-C5-C6-C7 172°; C5-C6-C7-C8 6°; hydrogen bond N4-H···N9 2.18 Å	0.047
4	C1-C2-C3-N4 -120°; C2-C3-N4-H16 -63°; C2-C3-C5-C6 -60°; C3-C5-C6-C7 179°; C5-C6-C7-C8 5°	0.060
5	C1-C2-C3-N4 127°; C2-C3-N4-H16 -58°; C2-C3-C5-C6 -165°; C3-C5-C6-C7 170°; C5-C6-C7-C8 -127°; hydrogen bond N4-H···N9 2.20 Å	0.082

C=C[C@H](N)C[C@@H](C=C)OC(F)(F)F

conformer	shape	energy above the lowest (eV)
1	C1-C2-C3-N4 2°; C2-C3-N4-H18 -58°; C2-C3-C5-C6 -173°; C3-C5-C6-C7 67°; C5-C6-C7-C8 -111°	0.000
2	C1-C2-C3-N4 -117°; C2-C3-N4-H18 -62°; C2-C3-C5-C6 176°; C3-C5-C6-C7 57°; C5-C6-C7-C8 114°	0.016
3	C1-C2-C3-N4 15°; C2-C3-N4-H18 179°; C2-C3-C5-C6 -60°; C3-C5-C6-C7 178°; C5-C6-C7-C8 -117°	0.043
4	C1-C2-C3-N4 9°; C2-C3-N4-H18 56°; C2-C3-C5-C6 -165°; C3-C5-C6-C7 -68°; C5-C6-C7-C8 128°	0.062
5	C1-C2-C3-N4 -126°; C2-C3-N4-H18 -178°; C2-C3-C5-C6 -69°; C3-C5-C6-C7 172°; C5-C6-C7-C8 -114°	0.075

C=C[C@H](N)C[C@H](C=C)c1ccc(C#N)cc1

conformer	shape	energy above the lowest (eV)
1	C1-C2-C3-N4 -119°; C2-C3-N4-H21 -61°; C2-C3-C5-C6 -178°; C3-C5-C6-C7 -177°; C5-C6-C7-C8 -3°	0.000
2	C1-C2-C3-N4 -118°; C2-C3-N4-H21 -60°; C2-C3-C5-C6 -177°; C3-C5-C6-C7 -178°; C5-C6-C7-C8 115°	0.019
3	C1-C2-C3-N4 -124°; C2-C3-N4-H21 53°; C2-C3-C5-C6 175°; C3-C5-C6-C7 -179°; C5-C6-C7-C8 -130°	0.048
4	C1-C2-C3-N4 -125°; C2-C3-N4-H21 179°; C2-C3-C5-C6 -67°; C3-C5-C6-C7 -68°; C5-C6-C7-C8 120°	0.055
5	C1-C2-C3-N4 1°; C2-C3-N4-H21 -57°; C2-C3-C5-C6 54°; C3-C5-C6-C7 -174°; C5-C6-C7-C8 -5°	0.093